# Geometry (computed, isolated molecules, Å, at the energy minimum)

## CCc1cccc2c(B(O)O)nccc12, C11H12BNO2

27
C11H12BNO2
O -3.386 2.007 1.398
H 3.534 -2.827 -0.640
H 0.771 -1.276 -2.126
O -4.486 1.111 -0.476
C 0.808 1.342 1.991
H 3.714 -0.391 -0.115
H 1.016 1.877 2.907
B -3.355 1.278 0.248
H 2.759 -0.649 -1.555
C -0.462 1.331 1.479
H 2.785 -2.457 0.916
C -2.034 0.593 -0.306
C 1.854 0.660 1.334
H -1.533 -1.228 -2.971
C -1.271 -0.713 -2.057
H -1.265 1.850 1.976
H 1.776 -2.736 -0.497
H 2.850 0.686 1.759
N -2.283 -0.064 -1.437
H -4.257 0.567 -1.244
C -0.730 0.631 0.274
C 1.644 -0.038 0.170
C 0.012 -0.737 -1.580
C 2.713 -2.295 -0.159
C 0.327 -0.056 -0.381
H -4.272 2.336 1.567
C 2.769 -0.800 -0.475

Rotational constants (GHz): 1.165, 0.418, 0.318

## CCc1cccc2c(CCO)cc(CSc3ccccc3)cc12, C21H22OS

45
C21H22OS
H -0.424 0.783 -3.450
H -0.527 -1.344 1.236
H 3.380 -0.802 -0.784
H -0.518 0.623 4.448
C 2.716 -1.629 -0.572
C -0.758 1.786 -0.142
H 0.862 4.412 1.295
C -1.596 -0.880 -0.533
C 0.896 2.387 2.041
H 1.739 0.401 3.433
H 2.351 -4.237 1.561
C -1.582 1.446 -1.263
C -0.825 -0.559 0.555
H -0.580 3.896 -0.608
C -1.950 -2.302 -0.819
C 1.574 -1.813 -1.345
C 0.512 3.400 1.142
C 0.708 -2.871 -1.073
H -1.953 -2.903 0.089
H -2.206 3.427 -1.839
C -1.971 0.140 -1.438
O -0.579 1.503 -4.068
C -0.378 0.769 0.778
H 0.056 -1.041 4.589
H -1.117 3.437 -4.035
C -0.298 3.109 0.075
C 0.467 1.090 1.884
H 0.326 -4.573 0.174
H -2.582 -0.119 -2.295
C -0.254 -0.270 3.884
C 2.993 -2.496 0.479
C 0.865 0.041 2.889
H -1.152 -0.615 3.373
H 1.543 2.632 2.873
H 0.076 3.008 -2.803
H 3.878 -2.349 1.083
C -0.833 2.674 -3.314
H -2.924 -2.390 -1.300
H 1.175 -0.872 2.377
C -1.957 2.470 -2.299
H 1.341 -1.132 -2.152
C 0.996 -3.748 -0.026
C 2.133 -3.556 0.750
S -0.781 -3.062 -2.011
H -2.840 2.128 -2.838

Rotational constants (GHz): 0.288, 0.230, 0.163

## CCc1cccc2c1CCC[C@@H]2C(F)F, C13H16F2

31
C13H16F2
H -2.369 -3.853 -0.605
C -1.681 -2.227 0.662
C 2.129 0.770 -1.258
C -2.426 0.130 0.944
H 3.098 1.207 -1.490
C -0.177 -0.235 0.128
C -1.065 2.009 0.356
H 2.943 -1.214 -1.012
F 1.397 3.376 1.260
H 1.007 -1.992 0.445
H 1.054 2.629 -1.098
H -3.072 2.174 1.090
C 1.285 1.767 -0.469
H -2.445 -2.400 1.421
C 0.921 -1.190 -0.287
H -3.362 -0.274 1.308
C 2.067 2.331 0.704
C -2.266 1.505 0.823
H 2.266 1.610 1.496
C -0.014 1.154 0.016
H -3.091 -2.284 -0.978
C -2.171 -2.784 -0.675
F 3.263 2.827 0.280
H -0.795 -2.774 0.983
H -0.926 3.077 0.257
H 1.626 0.569 -2.206
H 2.742 -0.335 0.485
C -1.405 -0.747 0.592
H 0.624 -1.669 -1.225
H -1.435 -2.627 -1.462
C 2.278 -0.530 -0.484

Rotational constants (GHz): 1.060, 0.420, 0.324

## CCc1cccc2c1CCCCCC2, C14H20

34
C14H20
H 1.298 -1.799 0.309
C -0.447 0.649 -1.192
H 2.577 -0.196 1.704
H 1.519 0.860 -2.054
C 0.671 1.485 -1.769
C 1.166 2.630 -0.875
H 0.298 1.929 -2.693
C 1.174 -0.725 0.167
H 0.944 -0.443 2.293
H -0.290 -2.189 1.776
H 0.207 1.693 1.379
H 0.301 3.204 -0.533
H 1.756 3.302 -1.503
H -0.073 -3.568 -0.326
H -1.920 1.776 -2.264
H -0.836 -4.482 0.979
C 1.524 -0.008 1.476
H 1.892 -0.436 -0.598
C -2.611 -0.793 -0.185
H 2.879 1.661 0.003
H -1.815 -3.805 -0.328
H -3.448 -1.355 0.212
H 2.426 3.174 0.742
C -0.953 -3.626 0.314
C -1.317 -1.140 0.202
C 1.280 1.498 1.456
H -2.021 -2.424 1.741
H -3.842 0.513 -1.364
H 1.593 1.895 2.422
C -0.224 -0.414 -0.301
C -1.754 0.964 -1.567
C -2.835 0.255 -1.066
C -1.138 -2.333 1.107
C 2.016 2.248 0.336

Rotational constants (GHz): 1.016, 0.584, 0.430

## CCc1cccc2c1NCC[C@@H]2NCc1cnon1, C14H18N4O

37
C14H18N4O
H 4.292 0.296 -2.850
N -2.622 2.651 -0.036
N -1.587 2.176 -1.984
N -2.386 -0.878 0.849
H 1.041 3.109 1.335
H 3.176 1.625 -2.553
H -3.037 -1.578 1.180
H -2.976 0.910 1.876
C -3.044 0.421 0.898
H 1.188 -2.093 -1.168
H 4.329 1.145 -1.308
H 2.057 -0.601 -2.371
H -1.151 -2.703 -0.502
O -2.055 3.172 -1.171
C 3.672 0.772 -2.092
H 0.092 -3.810 0.100
H -1.486 -3.119 1.893
C 0.050 1.219 1.556
H -1.590 0.109 -1.781
H -1.337 -0.717 2.689
C -0.688 -2.446 1.571
H 3.197 -1.092 -1.139
N 0.794 -1.899 -0.265
C 0.801 -0.563 0.112
C -0.277 -2.786 0.150
H 0.159 -2.583 2.244
C -1.861 1.064 -1.369
C -1.151 -0.996 1.643
H -4.103 0.261 0.693
C 2.664 -0.223 -1.539
C 1.747 0.310 -0.467
H -0.612 1.566 2.341
C 0.972 2.086 0.996
C -0.073 -0.092 1.103
H 2.512 2.304 -0.470
C 1.802 1.624 -0.023
C -2.512 1.359 -0.141

Rotational constants (GHz): 0.480, 0.393, 0.271

## CCc1cccc2cc(N(C)C)cc(C(C)(C)C)c12, C18H25N

44
C18H25N
H 3.010 1.010 -1.435
N 3.163 -1.594 -0.607
C -0.122 -0.268 0.528
C -2.311 -1.502 0.962
C 2.784 -2.909 -1.102
H -0.280 -2.766 2.031
H 5.111 -1.862 -1.248
C 0.979 -1.059 0.303
H -3.344 2.425 0.085
C 0.115 3.665 -1.195
H 4.151 -0.841 -2.335
C 1.163 2.792 -1.242
H 0.218 4.681 -1.549
H -2.796 -0.961 0.160
C -0.186 1.025 -0.143
C -1.126 3.196 -0.740
H -3.198 1.692 -2.264
H 1.053 -2.005 0.813
C -1.114 -0.771 1.598
H -1.963 -2.447 0.543
H -1.989 3.846 -0.810
H -0.650 0.588 3.205
C -0.473 -1.817 2.529
H -1.171 -2.020 3.342
H 0.457 -1.451 2.963
C 2.147 0.611 -0.921
C -2.775 1.524 -0.147
C -1.499 0.373 2.556
H 3.615 -3.598 -0.954
C 1.031 1.471 -0.751
H -1.768 1.303 2.072
H -2.978 0.827 0.653
H 1.925 -3.292 -0.559
H -2.688 0.083 -1.772
H 2.534 -2.886 -2.170
C 4.341 -1.095 -1.282
H -4.323 0.641 -1.393
C -1.317 1.912 -0.265
H -2.331 0.058 3.189
H -3.058 -1.730 1.725
H 2.117 3.090 -1.657
C -3.279 0.949 -1.472
H 4.716 -0.210 -0.773
C 2.107 -0.679 -0.470

Rotational constants (GHz): 0.488, 0.318, 0.225